# Conformers (calculated, isolated molecules, atoms numbered as in the SMILES, hydrogens last, ±0.1 kcal/mol)

## CN(C)[C@H]1NCC[C@H](C(F)F)[C@H](F)[C@@H]1Cl

{"conformer": "1", "shape": "C1-N2-C4-N5 -78°; C7-C8-C9-F10 172°", "relative_energy_kcal_per_mol": 0.00}
{"conformer": "2", "shape": "C1-N2-C4-N5 146°; C7-C8-C9-F10 -71°", "relative_energy_kcal_per_mol": 0.68}
{"conformer": "3", "shape": "C1-N2-C4-N5 147°; C7-C8-C9-F10 56°", "relative_energy_kcal_per_mol": 1.41}
{"conformer": "4", "shape": "C1-N2-C4-N5 -51°; C7-C8-C9-F10 -70°", "relative_energy_kcal_per_mol": 1.78}
{"conformer": "5", "shape": "C1-N2-C4-N5 -51°; C7-C8-C9-F10 57°", "relative_energy_kcal_per_mol": 2.42}

## CN(C)[C@H]1NCC[C@H](C(F)F)[C@@H](F)[C@H]1Cl

{"conformer": "1", "shape": "C1-N2-C4-N5 65°; C7-C8-C9-F10 61°", "relative_energy_kcal_per_mol": 0.00}
{"conformer": "2", "shape": "C1-N2-C4-N5 63°; C7-C8-C9-F10 61°", "relative_energy_kcal_per_mol": 0.85}
{"conformer": "3", "shape": "C1-N2-C4-N5 66°; C7-C8-C9-F10 -62°", "relative_energy_kcal_per_mol": 2.41}
{"conformer": "4", "shape": "C1-N2-C4-N5 -59°; C7-C8-C9-F10 -64°", "relative_energy_kcal_per_mol": 3.04}
{"conformer": "5", "shape": "C1-N2-C4-N5 -53°; C7-C8-C9-F10 55°", "relative_energy_kcal_per_mol": 3.19}

## CN(C)[C@H]1NCC[C@H](C(F)F)[C@@H](F)[C@@H]1Cl

{"conformer": "1", "shape": "C1-N2-C4-N5 -76°; C7-C8-C9-F10 62°", "relative_energy_kcal_per_mol": 0.00}
{"conformer": "2", "shape": "C1-N2-C4-N5 -78°; C7-C8-C9-F10 -63°", "relative_energy_kcal_per_mol": 0.91}
{"conformer": "3", "shape": "C1-N2-C4-N5 73°; C7-C8-C9-F10 -64°", "relative_energy_kcal_per_mol": 3.02}
{"conformer": "4", "shape": "C1-N2-C4-N5 -78°; C7-C8-C9-F10 40°", "relative_energy_kcal_per_mol": 3.15}
{"conformer": "5", "shape": "C1-N2-C4-N5 -47°; C7-C8-C9-F10 64°", "relative_energy_kcal_per_mol": 3.85}

## CN(C)[C@H]1NCC[C@@H]1/C=N/O

{"conformer": "1", "shape": "C1-N2-C4-N5 -57°; C7-C8-C9-N10 1°; C9-N10-O11-H26 -180°", "relative_energy_kcal_per_mol": 0.00}
{"conformer": "2", "shape": "C1-N2-C4-N5 61°; C7-C8-C9-N10 122°; C9-N10-O11-H26 -180°", "relative_energy_kcal_per_mol": 0.34}
{"conformer": "3", "shape": "C1-N2-C4-N5 172°; C7-C8-C9-N10 -1°; C9-N10-O11-H26 -180°", "relative_energy_kcal_per_mol": 0.37}
{"conformer": "4", "shape": "C1-N2-C4-N5 171°; C7-C8-C9-N10 -103°; C9-N10-O11-H26 179°", "relative_energy_kcal_per_mol": 0.40}
{"conformer": "5", "shape": "C1-N2-C4-N5 171°; C7-C8-C9-N10 121°; C9-N10-O11-H26 180°", "relative_energy_kcal_per_mol": 0.45}

## CN(C)[C@H]1NCC[C@H]1NC(=O)CO[C@@H]1CC[C@H](NO)CC1

{"conformer": "1", "shape": "C1-N2-C4-N5 56°; C7-C8-N9-C10 -78°; C8-N9-C10-O11 3°; N9-C10-C12-O13 15°; C10-C12-O13-C14 83°; O13 on C14 axial; N18 on C17 equatorial", "relative_energy_kcal_per_mol": 0.00}
{"conformer": "2", "shape": "C1-N2-C4-N5 60°; C7-C8-N9-C10 -72°; C8-N9-C10-O11 6°; N9-C10-C12-O13 9°; C10-C12-O13-C14 -177°; O13 on C14 equatorial; N18 on C17 axial", "relative_energy_kcal_per_mol": 0.63}
{"conformer": "3", "shape": "C1-N2-C4-N5 58°; C7-C8-N9-C10 -74°; C8-N9-C10-O11 8°; N9-C10-C12-O13 178°; C10-C12-O13-C14 75°; O13 on C14 equatorial; N18 on C17 axial", "relative_energy_kcal_per_mol": 4.34}
{"conformer": "4", "shape": "C1-N2-C4-N5 73°; C7-C8-N9-C10 -71°; C8-N9-C10-O11 6°; N9-C10-C12-O13 -4°; C10-C12-O13-C14 -84°", "relative_energy_kcal_per_mol": 4.85}
{"conformer": "5", "shape": "C1-N2-C4-N5 59°; C7-C8-N9-C10 -70°; C8-N9-C10-O11 6°; N9-C10-C12-O13 14°; C10-C12-O13-C14 -157°; O13 on C14 equatorial; N18 on C17 axial", "relative_energy_kcal_per_mol": 5.30}

## CN(C)[C@H]1NCC[C@@H]1NC(=O)CO[C@@H]1CC[C@H](NO)CC1

{"conformer": "1", "shape": "C1-N2-C4-N5 -62°; C7-C8-N9-C10 130°; C8-N9-C10-O11 -4°; N9-C10-C12-O13 -18°; C10-C12-O13-C14 -81°; O13 on C14 axial; N18 on C17 equatorial", "relative_energy_kcal_per_mol": 0.00}
{"conformer": "2", "shape": "C1-N2-C4-N5 -63°; C7-C8-N9-C10 131°; C8-N9-C10-O11 0°; N9-C10-C12-O13 7°; C10-C12-O13-C14 -165°", "relative_energy_kcal_per_mol": 4.06}
{"conformer": "3", "shape": "C1-N2-C4-N5 66°; C7-C8-N9-C10 154°; C8-N9-C10-O11 -1°; N9-C10-C12-O13 -17°; C10-C12-O13-C14 -82°; hydrogen bond N18-H···O13 2.11 Å", "relative_energy_kcal_per_mol": 5.58}
{"conformer": "4", "shape": "C1-N2-C4-N5 -178°; C7-C8-N9-C10 89°; C8-N9-C10-O11 0°; N9-C10-C12-O13 15°; C10-C12-O13-C14 82°", "relative_energy_kcal_per_mol": 6.86}
{"conformer": "5", "shape": "C1-N2-C4-N5 -58°; C7-C8-N9-C10 170°; C8-N9-C10-O11 1°; N9-C10-C12-O13 -3°; C10-C12-O13-C14 -177°", "relative_energy_kcal_per_mol": 7.50}